Calculated heats of reaction (isolated molecules, 298.15 K, from a machine-learned potential, ±3 kJ/mol)

reaction	type	reaction enthalpy (kJ/mol)	ΔG (kJ/mol)
C=Cc1c(F)cccc1Cc1ccccc1 + chlorine, ClCl ⇌ C=Cc1c(F)cccc1Cc1ccc(Cl)cc1 + hydrogen chloride, Cl	chlorination of the aromatic ring	-123	-120
C=Cc1c(F)cccc1Cc1ccccc1 + nitric acid, O[N+](=O)[O-] ⇌ C=Cc1c(F)cccc1Cc1ccc([N+](=O)[O-])cc1 + water, O	nitration of the aromatic ring with nitric acid	-128	-122
CC#CC=C(C)Cl + hydrogen chloride, Cl ⇌ CC#CC(Cl)C(C)Cl	addition of hydrogen chloride to the C=C bond	-34	11
CC#CC=C(C)Cl + 1,3-butadiene, C=CC=C ⇌ CC#CC1CC=CCC1(C)Cl	Diels-Alder reaction with 1,3-butadiene	-159	-94